Calculated enthalpies of isomers (gas phase, 298.15 K, from a machine-learned potential, ±0.9 kJ/mol)

**C9H11NO2**

| isomer | ΔH relative to the lowest isomer listed (kJ/mol) |
| --- | --- |
| C=CO[C@@H](/C=C\CC#N)C(C)=O | 3.3 |
| C=CO[C@@H](/C=C/CC#N)C(C)=O | 0.0 |

**C11H14O**

| isomer | ΔH relative to the lowest isomer listed (kJ/mol) |
| --- | --- |
| C=C(C)[C@@H]1CC[C@@H]1c1ccco1 | 8.1 |
| C=C(C)[C@@H]1CC[C@H]1c1ccco1 | 0.0 |